Tautomers, calculated (gas phase, 298.15 K, machine-learned potential, ±1.7 kJ/mol):

{"tautomer_a": "NCCCCC[N+](=O)[O-]", "tautomer_b": "NCCCCC=[N+]([O-])O", "delta_h_a_to_b_kj_per_mol": 47, "delta_g_a_to_b_kj_per_mol": 50}
{"tautomer_a": "O=C(O)CCCCCO", "tautomer_b": "OCCCCC=C(O)O", "delta_h_a_to_b_kj_per_mol": 96, "delta_g_a_to_b_kj_per_mol": 96}
{"tautomer_a": "O=C(O)CCCCS", "tautomer_b": "OC(O)=CCCCS", "delta_h_a_to_b_kj_per_mol": 95, "delta_g_a_to_b_kj_per_mol": 98}
{"tautomer_a": "O=CCCCCC1CC1", "tautomer_b": "OC=CCCCC1CC1", "delta_h_a_to_b_kj_per_mol": 35, "delta_g_a_to_b_kj_per_mol": 37}
{"tautomer_a": "O=CCCCCS", "tautomer_b": "OC=CCCCS", "delta_h_a_to_b_kj_per_mol": 24, "delta_g_a_to_b_kj_per_mol": 30}
{"tautomer_a": "O=[N+]([O-])CCCCBr", "tautomer_b": "[O-][N+](O)=CCCCBr", "delta_h_a_to_b_kj_per_mol": 48, "delta_g_a_to_b_kj_per_mol": 47}
{"tautomer_a": "O=[N+]([O-])CCCCCl", "tautomer_b": "[O-][N+](O)=CCCCCl", "delta_h_a_to_b_kj_per_mol": 48, "delta_g_a_to_b_kj_per_mol": 47}
{"tautomer_a": "C=C(C)CCCC(N)=O", "tautomer_b": "C=C(C)CCCC(=N)O", "delta_h_a_to_b_kj_per_mol": 51, "delta_g_a_to_b_kj_per_mol": 50}
{"tautomer_a": "C=C(C)CCCC(N)=O", "tautomer_b": "C=C(C)CCC=C(N)O", "delta_h_a_to_b_kj_per_mol": 97, "delta_g_a_to_b_kj_per_mol": 98}